**Geometry and vibrations, computed (gas phase, Å, at the energy minimum)**

**N[C@@]12CCC[C@@H](O)[C@@]1(O[C@H]1CC[C@H]3CC[C@@H]3N1)CCCCN2, C17H31N3O2**

53
N[C@@]12CCC[C@@H](O)[C@@]1(O[C@H]1CC[C@H]3CC[C@@H]3N1)CCCCN2
O 0.0538 -0.2834 0.2205
H 1.6823 1.8997 -2.3959
H 1.9849 -0.6698 -0.7520
C -0.6098 -0.7793 1.3626
H -0.4063 -3.8765 -1.1730
H 3.0280 -2.2618 -1.8754
H -1.3597 -1.8534 -2.4043
H 1.3319 2.6683 3.5581
C 1.3938 -0.2945 2.9618
C -1.7802 0.5212 -1.1510
H -0.6986 2.4328 -2.9005
H 1.0734 -2.0583 1.7153
C -1.4479 1.9868 -0.9312
H -1.2833 -1.5957 1.0989
N -1.4394 0.2900 1.9518
H 1.9902 0.2257 2.2087
C -0.9725 -1.8354 -1.3874
H -0.1666 0.1249 4.3630
C -0.5428 -0.4014 -1.0872
H 2.4711 -1.6852 -3.4263
H 0.6525 -2.7846 -0.3088
H -1.6066 2.0861 4.2736
H -2.4721 0.1897 -0.3732
C 0.8883 1.5859 -1.7165
H -2.3616 2.5733 -1.0686
H 0.9372 0.3493 -3.9939
H -2.0399 -0.1248 2.6574
H -0.0954 3.5015 -1.6519
H -1.8248 -2.0734 -0.7458
H 0.0879 1.6440 1.7759
H -0.6524 0.2294 -3.6032
N 0.2696 -0.1377 -3.4078
N 1.8717 -0.5962 -1.7524
H 0.4815 -2.8571 -3.3413
C -0.8478 2.3729 3.5446
C 0.6183 0.1001 -2.0148
H -0.0199 -1.9101 3.0818
H 0.7357 2.2738 5.1879
C -0.5278 1.2255 2.5775
C 0.4862 -1.3450 2.2931
C 0.1009 -2.9121 -1.2439
C 0.4285 0.6643 3.6156
H 1.2821 1.6725 -0.7012
O -2.3881 0.3276 -2.4377
H -1.1463 2.1162 0.1069
C -0.3464 2.4621 -1.8669
H -3.1692 0.8833 -2.4704
H 1.5590 -3.9280 -2.4590
H -1.0815 3.3522 3.1342
H 2.0803 -0.7845 3.6540
C 2.1532 -1.8733 -2.4006
C 0.5817 2.1167 4.1239
C 1.0630 -2.9545 -2.4250

Harmonic vibrations (cm^-1): 20, 60, 71, 109, 132, 143, 161, 175, 209, 223, 227, 253, 263, 277, 277, 299, 316, 325, 337, 340, 360, 377, 385, 405, 422, 442, 456, 495, 505, 516, 528, 545, 576, 599, 629, 651, 670, 722, 748, 763, 797, 804, 813, 830, 849, 863, 872, 882, 899, 902, 910, 924, 936, 957, 962, 969, 979, 992, 999, 1007, 1026, 1043, 1050, 1066, 1075, 1081, 1106, 1120, 1126, 1128, 1145, 1151, 1156, 1165, 1175, 1184, 1188, 1203, 1209, 1216, 1228, 1235, 1241, 1246, 1255, 1260, 1285, 1294, 1296, 1316, 1318, 1328, 1337, 1351, 1353, 1360, 1364, 1373, 1375, 1382, 1383, 1392, 1393, 1399, 1405, 1407, 1418, 1441, 1473, 1478, 1479, 1485, 1490, 1490, 1491, 1495, 1502, 1502, 1506, 1514, 1521, 1648, 2993, 3020, 3021, 3023, 3028, 3033, 3036, 3036, 3037, 3038, 3040, 3046, 3060, 3067, 3068, 3072, 3072, 3076, 3083, 3087, 3094, 3096, 3114, 3119, 3125, 3137, 3487, 3491, 3565, 3588, 3839
Zero-point energy: 13.134 eV
Entropy at 298.15 K (vibrations below 60 cm^-1 counted as 60): 586.4 J/(mol K)
Rotational constants (GHz): 0.461, 0.230, 0.196

**CN(/C=C\C1CC1)Cc1ccc(C#N)cc1, C14H16N2**

32
CN(/C=C\C1CC1)Cc1ccc(C#N)cc1
C -0.8868 0.4824 3.6808
C -1.0166 -0.3250 1.4157
C 2.9680 -0.9851 -1.4741
H -1.2811 -1.0932 0.7027
H -1.6413 -1.4508 3.1366
C -1.2217 -0.5237 2.7741
C 1.5034 -1.3512 -1.5944
H 0.2504 2.8121 1.5053
H 3.3700 -0.8324 -0.4838
H 0.8443 0.8586 -0.7175
H 0.9678 -1.4599 -0.6604
C 2.5711 -2.3753 -1.8690
H -0.3476 2.1483 -0.7614
H -2.8046 0.9161 -0.5353
C -0.4343 -0.1367 -2.6036
H -2.3888 1.7322 -2.0534
H 2.7165 -2.6651 -2.8992
C -2.3702 0.7703 -1.5230
N -1.2743 0.1234 6.2188
C -0.2031 1.0842 -0.5229
H -0.0992 2.4648 3.9271
H 2.7079 -3.1666 -1.1485
N -1.0229 0.2486 -1.3846
H -0.9819 0.1417 -3.4983
H -2.9885 0.0582 -2.0644
H 1.0699 -1.0247 -3.7210
C -0.4798 0.8720 0.9463
C -1.1007 0.2834 5.0848
C 0.7083 -0.8270 -2.7196
C -0.3511 1.6872 3.2209
H 3.3731 -0.3410 -2.2400
C -0.1563 1.8743 1.8613

Harmonic vibrations (cm^-1): 15, 33, 51, 57, 80, 109, 152, 174, 202, 208, 246, 280, 305, 333, 384, 404, 410, 434, 511, 549, 550, 557, 652, 678, 718, 731, 747, 778, 828, 834, 841, 846, 864, 907, 934, 938, 971, 974, 996, 1009, 1039, 1049, 1065, 1078, 1124, 1145, 1151, 1164, 1187, 1193, 1207, 1217, 1221, 1228, 1257, 1293, 1312, 1328, 1351, 1365, 1392, 1441, 1450, 1473, 1474, 1494, 1505, 1512, 1515, 1545, 1612, 1660, 1702, 2279, 2954, 2969, 3087, 3098, 3132, 3139, 3142, 3147, 3160, 3175, 3178, 3194, 3208, 3209, 3229, 3243
Zero-point energy: 7.289 eV
Entropy at 298.15 K (vibrations below 60 cm^-1 counted as 60): 525.4 J/(mol K)
Rotational constants (GHz): 0.918, 0.261, 0.229